# Conformers (calculated, isolated molecules, atoms numbered as in the SMILES, hydrogens last, ±0.4 kJ/mol)

## O=C(c1cccc2[nH]cnc12)N(CCO)c1ccnnc1

conformer: shape, energy above the lowest (kJ/mol)
1: O1-C2-C3-C4 -44°; O1-C2-N12-C13 -27°; C2-N12-C13-C14 -93°; N12-C13-C14-O15 48°; C13-C14-O15-H31 -75°; hydrogen bond O15-H···N10 1.97 Å, 0.0
2: O1-C2-C3-C4 -50°; O1-C2-N12-C13 -5°; C2-N12-C13-C14 -69°; N12-C13-C14-O15 93°; C13-C14-O15-H31 -43°; hydrogen bond O15-H···O1 1.92 Å, 6.3
3: O1-C2-C3-C4 -43°; O1-C2-N12-C13 -5°; C2-N12-C13-C14 -81°; N12-C13-C14-O15 65°; C13-C14-O15-H31 9°; hydrogen bond O15-H···O1 1.95 Å, 8.1
4: O1-C2-C3-C4 -47°; O1-C2-N12-C13 -12°; C2-N12-C13-C14 -76°; N12-C13-C14-O15 179°; C13-C14-O15-H31 -74°, 9.8
5: O1-C2-C3-C4 -47°; O1-C2-N12-C13 -12°; C2-N12-C13-C14 -75°; N12-C13-C14-O15 -177°; C13-C14-O15-H31 -171°, 11.6

## O=C(c1cccc2c1CCNC2)C1CCCC1

1: O1-C2-C3-C4 145°; O1-C2-C13-C14 117°, 0.0
2: O1-C2-C3-C4 -152°; O1-C2-C13-C14 -33°, 1.2
3: O1-C2-C3-C4 -150°; O1-C2-C13-C14 -120°, 1.7
4: O1-C2-C3-C4 -130°; O1-C2-C13-C14 8°, 2.8
5: O1-C2-C3-C4 -127°; O1-C2-C13-C14 13°, 3.0

## O=C(c1cccc2ccccc12)N(c1cc[nH]c1)C(F)F

1: O1-C2-C3-C4 -120°; O1-C2-N13-C14 -164°; C2-N13-C14-C15 -117°; C2-N13-C19-F20 135°, 0.0
2: O1-C2-C3-C4 -120°; O1-C2-N13-C14 -165°; C2-N13-C14-C15 56°; C2-N13-C19-F20 -113°, 0.4
3: O1-C2-C3-C4 60°; O1-C2-N13-C14 -168°; C2-N13-C14-C15 -122°; C2-N13-C19-F20 126°, 2.0
4: O1-C2-C3-C4 -118°; O1-C2-N13-C14 10°; C2-N13-C14-C15 158°; C2-N13-C19-F20 -114°, 10.1
5: O1-C2-C3-C4 -72°; O1-C2-N13-C14 -4°; C2-N13-C14-C15 -178°; C2-N13-C19-F20 -120°, 10.5

## O=C(c1cccc2cnc(OC(F)(F)F)nc12)n1ncnn1

1: O1-C2-C3-C4 50°; N9-C10-O11-C12 179°; C10-O11-C12-F13 -61°; O1-C2-N18-N19 17°, 0.0
2: O1-C2-C3-C4 48°; N9-C10-O11-C12 179°; C10-O11-C12-F13 -179°; O1-C2-N18-N19 -159°, 2.5
3: O1-C2-C3-C4 49°; N9-C10-O11-C12 1°; C10-O11-C12-F13 180°; O1-C2-N18-N19 18°, 6.8

## O=C(c1cccc2nocc12)C1C[C@H]2COC[C@@H]2C1

1: O1-C2-C3-C4 -179°; O1-C2-C12-C13 15°, 0.0
2: O1-C2-C3-C4 -179°; O1-C2-C12-C13 99°, 0.8

## O=C(c1cccc2nocc12)[C@H]1C[C@@H]2COC[C@@H]2C1

1: O1-C2-C3-C4 179°; O1-C2-C12-C13 -12°, 0.0
2: O1-C2-C3-C4 -179°; O1-C2-C12-C13 -96°, 0.3
3: O1-C2-C3-C4 -179°; O1-C2-C12-C13 -98°, 2.3
4: O1-C2-C3-C4 -180°; O1-C2-C12-C13 -13°, 12.6